Computed conformers (isolated molecules, atoms numbered as in the SMILES, hydrogens last, ±0.1 kcal/mol)

COC(=O)O/N=C(\Br)[C@]1(SC[N+](=O)[O-])[C@H](C(C)(C)C)[C@H]1C#N

conformer: shape, energy above the lowest (kcal/mol)
1: C1-O2-C3-O4 0°; O2-C3-O5-N6 175°; C3-O5-N6-C7 176°; N6-C7-C9-S10 -112°; C7-C9-S10-C11 70°, 0.00
2: C1-O2-C3-O4 -1°; O2-C3-O5-N6 171°; C3-O5-N6-C7 160°; N6-C7-C9-S10 82°; C7-C9-S10-C11 -68°, 0.77
3: C1-O2-C3-O4 -1°; O2-C3-O5-N6 5°; C3-O5-N6-C7 -169°; N6-C7-C9-S10 -118°; C7-C9-S10-C11 68°, 1.91
4: C1-O2-C3-O4 -2°; O2-C3-O5-N6 -9°; C3-O5-N6-C7 171°; N6-C7-C9-S10 83°; C7-C9-S10-C11 -67°, 1.93
5: C1-O2-C3-O4 0°; O2-C3-O5-N6 176°; C3-O5-N6-C7 172°; N6-C7-C9-S10 -116°; C7-C9-S10-C11 -95°, 2.12

COC(=O)O/N=C(\NN)c1cnnn1C#N

1: C1-O2-C3-O4 0°; O2-C3-O5-N6 -177°; C3-O5-N6-C7 -173°; N6-C7-N8-N9 155°; C7-N8-N9-H21 137°, 0.00
2: C1-O2-C3-O4 -1°; O2-C3-O5-N6 -2°; C3-O5-N6-C7 178°; N6-C7-N8-N9 -156°; C7-N8-N9-H21 103°, 0.95
3: C1-O2-C3-O4 -1°; O2-C3-O5-N6 1°; C3-O5-N6-C7 -174°; N6-C7-N8-N9 160°; C7-N8-N9-H21 142°, 2.31

COC(=O)O/N=C/[C@H]1NCC[C@@](O)(F)N1

1: C1-O2-C3-O4 0°; O2-C3-O5-N6 -179°; C3-O5-N6-C7 -177°; N6-C7-C8-N9 22°; C11-C12-O13-H26 -171°; C7 on C8 equatorial; O13 on C12 axial; F14 on C12 equatorial, 0.00
2: C1-O2-C3-O4 0°; O2-C3-O5-N6 -178°; C3-O5-N6-C7 -176°; N6-C7-C8-N9 112°; C11-C12-O13-H26 -169°; C7 on C8 equatorial; O13 on C12 axial; F14 on C12 equatorial, 0.46
3: C1-O2-C3-O4 0°; O2-C3-O5-N6 -2°; C3-O5-N6-C7 178°; N6-C7-C8-N9 19°; C11-C12-O13-H26 -171°; C7 on C8 equatorial; O13 on C12 axial; F14 on C12 equatorial, 1.58
4: C1-O2-C3-O4 0°; O2-C3-O5-N6 -1°; C3-O5-N6-C7 179°; N6-C7-C8-N9 107°; C11-C12-O13-H26 -169°; C7 on C8 equatorial; O13 on C12 axial; F14 on C12 equatorial, 1.88
5: C1-O2-C3-O4 0°; O2-C3-O5-N6 -1°; C3-O5-N6-C7 -178°; N6-C7-C8-N9 -113°; C11-C12-O13-H26 -169°; C7 on C8 equatorial; O13 on C12 axial; F14 on C12 equatorial, 3.12